# Conformers of CC[C@]12OCC[C@H]1C[C@H]2/C=N\OC(C)C (computed, gas phase, atoms numbered as in the SMILES, hydrogens last, from a machine-learned potential, ±0.004 eV)

conformer,shape,ΔE (eV)
1,C1-C2-C3-O4 -62°; C8-C9-C10-N11 -66°; C10-N11-O12-C13 179°; N11-O12-C13-C14 -70°,0.000
2,C1-C2-C3-O4 -62°; C8-C9-C10-N11 -68°; C10-N11-O12-C13 -177°; N11-O12-C13-C14 70°,0.001
3,C1-C2-C3-O4 60°; C8-C9-C10-N11 -67°; C10-N11-O12-C13 -177°; N11-O12-C13-C14 71°,0.002
4,C1-C2-C3-O4 60°; C8-C9-C10-N11 179°; C10-N11-O12-C13 177°; N11-O12-C13-C14 165°,0.013
5,C1-C2-C3-O4 -63°; C8-C9-C10-N11 -140°; C10-N11-O12-C13 -177°; N11-O12-C13-C14 -166°,0.025